Reaction enthalpies from bond strengths (calculated, gas phase, 298.15 K, bond dissociation enthalpies in kJ/mol, ±2 kJ/mol):

C=CC(C)CCNC(C)=O + methane, C -> CCNC(C)=O + C=CC(C)C
Broken: C-C in C=CC(C)CCNC(C)=O 353.1, C-H in methane, C 438.0
Formed: C-C in CCNC(C)=O 349.8, C-H in C=CC(C)C 426.3
ΔH = 791.1 - 776.1 = 15.0 kJ/mol

O=C(C=CCF)CS + hydrogen fluoride, F -> FC=CCF + O=CCS
Broken: C-C in O=C(C=CCF)CS 406.8, F-H in hydrogen fluoride, F 570.3
Formed: C-F in FC=CCF 519.0, C-H in O=CCS 375.2
ΔH = 977.1 - 894.2 = 82.9 kJ/mol